## Reaction enthalpies from bond strengths (computed, isolated molecules, 298.15 K, bond dissociation enthalpies in kJ/mol, machine-learned potential, ±2 kJ/mol)

CC(=O)c1ccc2c(F)c[nH]c2c1 + F -> CF + O=Cc1ccc2c(F)c[nH]c2c1
Broken: C-C in CC(=O)c1ccc2c(F)c[nH]c2c1 354.6, F-H in F 570.3
Formed: C-F in CF 461.5, C-H in O=Cc1ccc2c(F)c[nH]c2c1 380.2
ΔH = 924.9 - 841.7 = 83.2 kJ/mol

C=CC1C=CCC1 + CCl -> C + C=CC1C=CC(Cl)C1
Broken: H-C in C=CC1C=CCC1 354.5, C-Cl in CCl 349.7
Formed: H-C in C 438.0, C-Cl in C=CC1C=CC(Cl)C1 296.3
ΔH = 704.2 - 734.3 = -30.1 kJ/mol

NCc1cocc1S + CCl -> CCN + Sc1cocc1Cl
Broken: C-C in NCc1cocc1S 440.6, C-Cl in CCl 349.7
Formed: C-C in CCN 345.1, C-Cl in Sc1cocc1Cl 424.7
ΔH = 790.3 - 769.8 = 20.5 kJ/mol